**Computed torsional profiles (isolated molecules, the rest relaxed at each angle, atoms numbered as in the SMILES, hydrogens last, machine-learned potential, ±0.004 eV)**

CO[N@@]1C[C@@H]1P(C)C:

C1-O2-N3-C4 angle (degrees)	relative energy (eV)
0	0.376
30	0.360
60	0.186
90	0.023
120	0.019
150	0.033
180	0.009
210	0.016
240	0.210
270	0.377
300	0.384
330	0.393

C#CC/C=C(/C)O:

C2-C3-C4-C5 angle (degrees)	relative energy (eV)
0	0.186
30	0.155
60	0.081
90	0.028
120	0.001
150	0.006
180	0.019
210	0.006
240	0.001
270	0.028
300	0.081
330	0.155